**Computed acidities (gas phase, 298.15 K, ±2 kJ/mol)**

C#Cc1cc2ccc(-c3ccccc3)cc2o1:

ion formed	atom	deprotonation enthalpy (kJ/mol)
[C-]#Cc1cc2ccc(-c3ccccc3)cc2o1	C	1510

C#Cc1cc2ccc(C(=O)O)cc2o1:

ion formed	atom	deprotonation enthalpy (kJ/mol)
C#Cc1cc2ccc(C(=O)[O-])cc2o1	O	1410
[C-]#Cc1cc2ccc(C(=O)O)cc2o1	C	1492

C#Cc1cc2ccc(C(C)(C)C)cc2o1:

ion formed	atom	deprotonation enthalpy (kJ/mol)
[C-]#Cc1cc2ccc(C(C)(C)C)cc2o1	C	1520

C#Cc1cc2ccc(C(C)=O)cc2o1:

ion formed	atom	deprotonation enthalpy (kJ/mol)
[C-]#Cc1cc2ccc(C(C)=O)cc2o1	C	1493
C#Cc1cc2ccc(C([CH2-])=O)cc2o1	C	1503